Calculated geometry (gas phase, Å, at the energy minimum)

**O=C1CCC[C@H]1c1ccc([N+](=O)[O-])cc1, C11H11NO3**

26
O=C1CCC[C@H]1c1ccc([N+](=O)[O-])cc1
H -0.8163 3.6751 1.9726
H -1.8883 2.2925 2.1554
H 1.2024 -0.0243 2.5461
H -0.2803 -3.5112 -0.7087
C 0.0291 -2.1153 -2.2944
C 0.2830 -0.8074 -2.6790
H -0.0351 -1.7832 1.0467
C 0.0495 -1.4997 0.0082
O -0.3051 -4.2959 -2.9622
C -0.0887 -2.4816 -0.9654
H -0.2577 1.7543 3.8849
N -0.1133 -3.1456 -3.3293
C 0.3374 0.5194 2.1720
C 0.1182 1.8654 2.8710
C -0.8576 2.5891 1.9459
O -0.9549 2.5114 -0.4801
H 0.6141 1.1823 -1.9768
H -0.5453 -0.1073 2.3185
C 0.4631 0.9003 0.6978
C 0.3045 -0.1737 -0.3406
C -0.5260 2.0733 0.5556
H 0.3682 -0.5653 -3.7262
C 0.4236 0.1579 -1.6947
H 1.0617 2.4109 2.9232
H 1.4452 1.3707 0.5558
O -0.0315 -2.7919 -4.4962

Rotational constants (GHz): 1.796, 0.283, 0.255

**Nc1cc(C#Cc2ncccn2)nc(C=O)c1C(=O)S, C13H8N4O2S**

28
Nc1cc(C#Cc2ncccn2)nc(C=O)c1C(=O)S
N -1.0147 -1.1698 3.6442
S -4.7930 0.1349 2.7431
C -2.1211 0.5012 2.2894
H -1.4498 -0.7799 4.4637
N -1.2282 1.0826 0.1191
H 4.9460 -1.0416 -5.3827
O -3.6432 2.9365 1.7811
C 2.4292 -0.4705 -2.6768
H -5.3817 0.3425 3.9272
H 2.9047 0.3826 -5.7599
C -0.1608 -0.6006 1.4651
N 3.4757 -1.2473 -2.3673
O -2.9437 0.8192 4.4955
C -1.0835 -0.4252 2.5016
C 1.4665 -0.2485 -1.6363
C -3.0182 2.4080 0.8935
C -2.1046 1.2458 1.1082
C -3.1873 0.5992 3.3321
C 4.2196 -0.8772 -4.6020
C 4.3629 -1.4398 -3.3423
C 0.6559 -0.0526 -0.7625
H 5.2122 -2.0648 -3.0991
H -3.0295 2.7734 -0.1437
N 2.1884 0.1213 -3.8532
H 0.6454 -1.3145 1.5607
C 3.0938 -0.0929 -4.8064
H -0.1601 -1.6700 3.8065
C -0.2811 0.1477 0.3012

Rotational constants (GHz): 0.906, 0.110, 0.102

**C/N=C(/C[SiH3])c1ccc(C)cc1, C10H15NSi**

27
C/N=C(/C[SiH3])c1ccc(C)cc1
H -4.5668 -1.3030 0.0689
C -2.6257 0.6086 0.4744
H -3.3108 1.2278 1.0533
C 1.9494 -0.4802 -1.6073
H 0.4145 0.6727 3.5026
H -0.6276 1.7294 -1.4615
C -1.2338 0.7889 1.0124
H 1.0324 1.4466 2.0319
H -3.1619 -1.6173 1.9996
C 1.7679 -1.0768 -0.3593
H 0.6288 -1.1369 1.4558
C 1.0721 0.5345 -1.9848
H 4.0036 -0.4043 -2.2205
H 1.1916 1.0090 -2.9502
H 2.4291 -1.8763 -0.0505
H 3.2482 -1.9770 -2.4405
H -2.3019 -2.0550 -0.2004
C 0.7519 -0.6619 0.4914
N -1.1003 1.2475 2.1953
C 3.0768 -0.9040 -2.5050
H -2.6763 0.9098 -0.5742
H 0.2184 2.4012 3.2903
C 0.0435 0.9422 -1.1432
C 0.2209 1.4498 2.7621
H 2.8689 -0.6517 -3.5429
Si -3.1909 -1.1809 0.5908
C -0.1222 0.3571 0.1113

Rotational constants (GHz): 1.233, 0.496, 0.423

**CC(C)(C#N)CC#N, C6H8N2**

16
CC(C)(C#N)CC#N
H -0.5051 -1.0851 1.7140
H -1.7379 0.5695 -0.6392
C -0.9074 -1.9038 -0.1611
N -1.5986 -2.4745 -0.8910
C 0.2299 0.2750 0.1837
H 0.2950 -0.2938 -1.8916
C 1.1113 0.9435 1.1544
H 1.8758 -0.3435 -1.0942
C 0.9392 0.2065 -1.1700
C -0.0346 -1.1448 0.7332
H -1.5798 1.1255 1.0354
H 1.1564 1.2090 -1.5318
H -0.8772 2.0728 -0.2792
N 1.8047 1.4646 1.9194
H 0.9055 -1.6837 0.8461
C -1.0770 1.0628 0.0719

Rotational constants (GHz): 4.014, 1.289, 1.242

**CC[C@H]1COC(=O)[C@H]1C1CC1, C9H14O2**

25
CC[C@H]1COC(=O)[C@H]1C1CC1
C 1.0882 1.9647 -1.5465
H -3.5606 -0.8760 -0.0351
H -0.8098 0.9055 -1.2839
C 0.1961 0.9525 -0.8896
H 1.8316 2.4455 -0.9293
H -1.2146 -1.2898 -0.7948
H -0.5059 -0.6376 2.0900
C 1.2789 0.5002 -1.8337
C 1.0038 -1.5436 0.8894
H 1.1304 -1.9078 -0.1316
C -1.4464 -1.2527 0.2713
O 2.0979 -0.6690 1.2059
C 1.7169 0.6247 1.0610
H -2.6024 0.5839 0.1891
C -2.7190 -0.4514 0.5095
H 0.6540 2.5789 -2.3199
H -2.9761 -0.4412 1.5689
H -1.6044 -2.2867 0.5879
H 2.1574 0.0299 -1.4141
C 0.2678 0.6883 0.6025
H 0.9804 0.1221 -2.7994
H -0.2231 1.5016 1.1351
H 1.0420 -2.3813 1.5805
O 2.4701 1.5333 1.2601
C -0.2535 -0.6939 1.0267

Rotational constants (GHz): 1.488, 0.987, 0.753